Vibrations (calculated, isolated molecules, harmonic):

C=C(C)[C@H](O)/C=C/C(=O)Cl, C7H9ClO2

Vibrational wavenumbers, cm⁻¹: 33, 49, 71, 143, 150, 169, 226, 242, 284, 322, 360, 434, 477, 492, 566, 596, 644, 717, 754, 820, 889, 934, 959, 1004, 1015, 1041, 1075, 1120, 1156, 1215, 1276, 1312, 1321, 1329, 1412, 1417, 1458, 1485, 1503, 1696, 1705, 1810, 3002, 3041, 3106, 3138, 3144, 3192, 3214, 3233, 3842
Zero-point energy: 386.3 kJ/mol
Entropy at 298.15 K (vibrations below 60 cm^-1 counted as 60): 442.8 J/(mol K)
Rotational constants (GHz): 2.023, 0.540, 0.485

C=C(C)[C@H](O)/C=C\C(=O)Cl, C7H9ClO2

Vibrational wavenumbers, cm⁻¹: 28, 65, 88, 147, 164, 202, 267, 285, 295, 319, 371, 413, 456, 509, 524, 596, 674, 733, 786, 818, 895, 934, 974, 997, 1011, 1020, 1054, 1077, 1110, 1220, 1273, 1286, 1362, 1379, 1417, 1440, 1445, 1487, 1496, 1675, 1699, 1810, 3039, 3065, 3103, 3135, 3154, 3168, 3222, 3245, 3829
Zero-point energy: 387.3 kJ/mol
Entropy at 298.15 K (vibrations below 60 cm^-1 counted as 60): 434.8 J/(mol K)
Rotational constants (GHz): 2.409, 0.560, 0.506

C=C[C@H](C=O)OC/C=C/CC(C)=O, C10H14O3

Vibrational wavenumbers, cm⁻¹: 29, 41, 49, 69, 87, 90, 128, 134, 163, 202, 242, 288, 289, 313, 382, 399, 450, 468, 517, 534, 545, 611, 657, 785, 856, 886, 924, 946, 952, 964, 1001, 1010, 1013, 1028, 1048, 1086, 1088, 1112, 1141, 1180, 1202, 1247, 1276, 1284, 1297, 1312, 1331, 1336, 1353, 1394, 1398, 1403, 1462, 1464, 1479, 1485, 1500, 1691, 1713, 1769, 1776, 2956, 3016, 3025, 3041, 3059, 3105, 3112, 3126, 3143, 3150, 3157, 3171, 3171, 3245
Zero-point energy: 582.3 kJ/mol
Entropy at 298.15 K (vibrations below 60 cm^-1 counted as 60): 513.8 J/(mol K)
Rotational constants (GHz): 1.275, 0.490, 0.397

C=CCCC[C@H](Br)CC#N, C8H12BrN

Vibrational wavenumbers, cm⁻¹: 25, 54, 75, 85, 132, 137, 157, 227, 255, 334, 368, 381, 416, 449, 507, 651, 668, 784, 851, 898, 915, 937, 940, 996, 1017, 1026, 1063, 1079, 1114, 1138, 1203, 1217, 1249, 1267, 1317, 1319, 1334, 1347, 1364, 1381, 1418, 1460, 1475, 1482, 1490, 1503, 1695, 2297, 3021, 3028, 3030, 3067, 3072, 3074, 3093, 3105, 3127, 3135, 3144, 3235
Zero-point energy: 482.3 kJ/mol
Entropy at 298.15 K (vibrations below 60 cm^-1 counted as 60): 462.3 J/(mol K)
Rotational constants (GHz): 1.016, 0.524, 0.360

CCOc1cccc(CB(O)O)n1, C8H12BNO3

Vibrational wavenumbers, cm⁻¹: 38, 62, 72, 102, 132, 192, 202, 232, 272, 318, 353, 386, 426, 456, 496, 501, 587, 605, 623, 658, 735, 751, 799, 813, 817, 823, 874, 898, 908, 996, 1004, 1011, 1036, 1081, 1098, 1122, 1154, 1156, 1172, 1203, 1206, 1276, 1302, 1326, 1353, 1396, 1407, 1424, 1447, 1457, 1475, 1492, 1494, 1512, 1524, 1628, 1651, 3009, 3050, 3078, 3105, 3123, 3130, 3146, 3192, 3212, 3227, 3572, 3853
Zero-point energy: 533.7 kJ/mol
Entropy at 298.15 K (vibrations below 60 cm^-1 counted as 60): 464.1 J/(mol K)
Rotational constants (GHz): 1.011, 0.642, 0.413

CCO[C@H]1CC[C@H]2O[C@](O)(CC)N(C)[C@](C)(C(N)=O)[C@H]21, C14H26N2O4

Vibrational wavenumbers, cm⁻¹: 42, 59, 71, 76, 80, 93, 108, 142, 153, 172, 194, 217, 224, 235, 253, 263, 264, 278, 287, 318, 331, 347, 357, 380, 402, 409, 422, 440, 466, 506, 515, 562, 595, 612, 626, 649, 672, 721, 728, 753, 767, 802, 822, 825, 836, 880, 901, 915, 930, 953, 972, 997, 1006, 1016, 1035, 1061, 1072, 1082, 1094, 1112, 1124, 1131, 1139, 1146, 1159, 1160, 1174, 1184, 1191, 1203, 1218, 1251, 1256, 1273, 1288, 1296, 1309, 1313, 1322, 1346, 1352, 1363, 1370, 1384, 1390, 1408, 1409, 1412, 1416, 1449, 1460, 1477, 1480, 1487, 1494, 1496, 1498, 1500, 1505, 1510, 1515, 1516, 1534, 1535, 1575, 1759, 2998, 3025, 3027, 3034, 3038, 3039, 3042, 3048, 3061, 3070, 3072, 3078, 3102, 3105, 3110, 3118, 3124, 3129, 3132, 3133, 3134, 3140, 3174, 3575, 3640, 3725
Zero-point energy: 1063.2 kJ/mol
Entropy at 298.15 K (vibrations below 60 cm^-1 counted as 60): 612.1 J/(mol K)
Rotational constants (GHz): 0.440, 0.326, 0.280